Calculated reaction energies (isolated molecules, 298.15 K, ±2 kJ/mol)

reaction: type | reaction enthalpy (kJ/mol)
NCc1ccnc(O)n1 + ClCl ⇌ NCc1nc(O)ncc1Cl + Cl: chlorination of the aromatic ring | -114.2
CC(C)(C)C1(C)CO1 + O ⇌ CC(C)(C)C(C)(O)CO: opening of the epoxide with water | -78.4
CC(N)c1ccco1 + ClCl ⇌ CC(N)c1cc(Cl)co1 + Cl: chlorination of the aromatic ring | -109.8
N#CCC1CCSC1 + C ⇌ C#N + CCC1CCSC1: exchange of groups with methane | 42.4
NCCC(=S)CCl + ClCl ⇌ NCC(Cl)C(=S)CCl + Cl: chlorination of a saturated carbon | -116.5
NCC(CO)CC1CC1 + C ⇌ CCO + NCCCC1CC1: exchange of groups with methane | 29.5
O=CC1NC(=O)C1CF + C ⇌ CC1C(=O)NC1C=O + CF: exchange of groups with methane | 18.2
O=[N+]([O-])c1cn[nH]c1 + O[N+](=O)[O-] ⇌ O=[N+]([O-])c1cn[nH]c1[N+](=O)[O-] + O: nitration of the aromatic ring with nitric acid | -65.3
ON=Cc1nnns1 + [H][H] ⇌ ONCc1nnns1: hydrogenation of the C=N bond | -58.1
OCC1COC(Cl)C1 ⇌ O=CC1COC(Cl)C1 + [H][H]: loss of hydrogen from the alcohol | 76.0
OCn1cnnn1 + ClCl ⇌ OC(Cl)n1cnnn1 + Cl: chlorination of a saturated carbon | -116.2
N#CCNCCl + ClCl ⇌ N#CC(Cl)NCCl + Cl: chlorination of a saturated carbon | -101.4